Torsional profiles, calculated (gas phase, the rest relaxed at each angle, atoms numbered as in the SMILES, hydrogens last, ±0.1 kcal/mol):

O=C(c1ccccc1)C1CC1

{"o1_c2_c3_c4_angle_degrees": 0, "relative_energy_kcal_per_mol": 0.1}
{"o1_c2_c3_c4_angle_degrees": 15, "relative_energy_kcal_per_mol": 0.0}
{"o1_c2_c3_c4_angle_degrees": 30, "relative_energy_kcal_per_mol": 0.3}
{"o1_c2_c3_c4_angle_degrees": 45, "relative_energy_kcal_per_mol": 1.3}
{"o1_c2_c3_c4_angle_degrees": 60, "relative_energy_kcal_per_mol": 2.8}
{"o1_c2_c3_c4_angle_degrees": 75, "relative_energy_kcal_per_mol": 4.2}
{"o1_c2_c3_c4_angle_degrees": 90, "relative_energy_kcal_per_mol": 4.8}
{"o1_c2_c3_c4_angle_degrees": 105, "relative_energy_kcal_per_mol": 4.2}
{"o1_c2_c3_c4_angle_degrees": 120, "relative_energy_kcal_per_mol": 2.7}
{"o1_c2_c3_c4_angle_degrees": 135, "relative_energy_kcal_per_mol": 1.1}
{"o1_c2_c3_c4_angle_degrees": 150, "relative_energy_kcal_per_mol": 0.2}
{"o1_c2_c3_c4_angle_degrees": 165, "relative_energy_kcal_per_mol": 0.0}
{"o1_c2_c3_c4_angle_degrees": 180, "relative_energy_kcal_per_mol": 0.1}
{"o1_c2_c3_c4_angle_degrees": 195, "relative_energy_kcal_per_mol": 0.0}
{"o1_c2_c3_c4_angle_degrees": 210, "relative_energy_kcal_per_mol": 0.2}
{"o1_c2_c3_c4_angle_degrees": 225, "relative_energy_kcal_per_mol": 1.1}
{"o1_c2_c3_c4_angle_degrees": 240, "relative_energy_kcal_per_mol": 2.7}
{"o1_c2_c3_c4_angle_degrees": 255, "relative_energy_kcal_per_mol": 4.2}
{"o1_c2_c3_c4_angle_degrees": 270, "relative_energy_kcal_per_mol": 4.8}
{"o1_c2_c3_c4_angle_degrees": 285, "relative_energy_kcal_per_mol": 4.2}
{"o1_c2_c3_c4_angle_degrees": 300, "relative_energy_kcal_per_mol": 2.8}
{"o1_c2_c3_c4_angle_degrees": 315, "relative_energy_kcal_per_mol": 1.3}
{"o1_c2_c3_c4_angle_degrees": 330, "relative_energy_kcal_per_mol": 0.3}
{"o1_c2_c3_c4_angle_degrees": 345, "relative_energy_kcal_per_mol": 0.0}

C=C/C=C/CF

{"c3_c4_c5_f6_angle_degrees": 0, "relative_energy_kcal_per_mol": 0.1}
{"c3_c4_c5_f6_angle_degrees": 15, "relative_energy_kcal_per_mol": 0.4}
{"c3_c4_c5_f6_angle_degrees": 30, "relative_energy_kcal_per_mol": 1.2}
{"c3_c4_c5_f6_angle_degrees": 45, "relative_energy_kcal_per_mol": 2.1}
{"c3_c4_c5_f6_angle_degrees": 60, "relative_energy_kcal_per_mol": 2.3}
{"c3_c4_c5_f6_angle_degrees": 75, "relative_energy_kcal_per_mol": 1.8}
{"c3_c4_c5_f6_angle_degrees": 90, "relative_energy_kcal_per_mol": 0.9}
{"c3_c4_c5_f6_angle_degrees": 105, "relative_energy_kcal_per_mol": 0.3}
{"c3_c4_c5_f6_angle_degrees": 120, "relative_energy_kcal_per_mol": 0.0}
{"c3_c4_c5_f6_angle_degrees": 135, "relative_energy_kcal_per_mol": 0.2}
{"c3_c4_c5_f6_angle_degrees": 150, "relative_energy_kcal_per_mol": 0.8}
{"c3_c4_c5_f6_angle_degrees": 165, "relative_energy_kcal_per_mol": 1.7}
{"c3_c4_c5_f6_angle_degrees": 180, "relative_energy_kcal_per_mol": 2.1}
{"c3_c4_c5_f6_angle_degrees": 195, "relative_energy_kcal_per_mol": 1.7}
{"c3_c4_c5_f6_angle_degrees": 210, "relative_energy_kcal_per_mol": 0.8}
{"c3_c4_c5_f6_angle_degrees": 225, "relative_energy_kcal_per_mol": 0.2}
{"c3_c4_c5_f6_angle_degrees": 240, "relative_energy_kcal_per_mol": 0.0}
{"c3_c4_c5_f6_angle_degrees": 255, "relative_energy_kcal_per_mol": 0.3}
{"c3_c4_c5_f6_angle_degrees": 270, "relative_energy_kcal_per_mol": 0.9}
{"c3_c4_c5_f6_angle_degrees": 285, "relative_energy_kcal_per_mol": 1.8}
{"c3_c4_c5_f6_angle_degrees": 300, "relative_energy_kcal_per_mol": 2.3}
{"c3_c4_c5_f6_angle_degrees": 315, "relative_energy_kcal_per_mol": 2.1}
{"c3_c4_c5_f6_angle_degrees": 330, "relative_energy_kcal_per_mol": 1.2}
{"c3_c4_c5_f6_angle_degrees": 345, "relative_energy_kcal_per_mol": 0.4}